Calculated conformers (isolated molecules, atoms numbered as in the SMILES, hydrogens last, machine-learned potential, ±0.1 kcal/mol):

NCc1nn(C(=O)O[C@H]2CCc3nc[nH]c3C2)nc1/C=N/O

conformer: shape | relative energy (kcal/mol)
1: H23-N1-C2-C3 -57°; N1-C2-C3-N4 0°; N4-N5-C6-O7 -1°; N5-C6-O8-C9 179°; C6-O8-C9-C10 160° | 0.00
2: H23-N1-C2-C3 58°; N1-C2-C3-N4 -1°; N4-N5-C6-O7 -1°; N5-C6-O8-C9 -180°; C6-O8-C9-C10 82° | 0.09
3: H23-N1-C2-C3 58°; N1-C2-C3-N4 -1°; N4-N5-C6-O7 177°; N5-C6-O8-C9 -180°; C6-O8-C9-C10 81° | 0.22
4: H23-N1-C2-C3 167°; N1-C2-C3-N4 -114°; N4-N5-C6-O7 -2°; N5-C6-O8-C9 179°; C6-O8-C9-C10 160° | 0.73

NCc1nn(C(=O)O[C@H]2CCc3nc[nH]c3C2)nc1/C=N\O

1: H23-N1-C2-C3 68°; N1-C2-C3-N4 -126°; N4-N5-C6-O7 -178°; N5-C6-O8-C9 180°; C6-O8-C9-C10 162°; hydrogen bond O22-H···N18 1.83 Å | 0.00
2: H23-N1-C2-C3 59°; N1-C2-C3-N4 16°; N4-N5-C6-O7 -177°; N5-C6-O8-C9 180°; C6-O8-C9-C10 161° | 0.09
3: H23-N1-C2-C3 59°; N1-C2-C3-N4 17°; N4-N5-C6-O7 1°; N5-C6-O8-C9 -179°; C6-O8-C9-C10 82° | 0.11
4: H23-N1-C2-C3 -61°; N1-C2-C3-N4 -20°; N4-N5-C6-O7 -179°; N5-C6-O8-C9 -179°; C6-O8-C9-C10 160° | 0.13

NCc1nn[nH]c1B(O)O

1: H11-N1-C2-C3 -175°; N1-C2-C3-N4 -141°; N6-C7-B8-O9 -9°; C7-B8-O9-H16 179°; C7-B8-O10-H17 -5°; hydrogen bond O10-H···N1 1.81 Å | 0.00
2: H11-N1-C2-C3 -61°; N1-C2-C3-N4 -63°; N6-C7-B8-O9 -180°; C7-B8-O9-H16 -180°; C7-B8-O10-H17 -180° | 10.59
3: H11-N1-C2-C3 -175°; N1-C2-C3-N4 -100°; N6-C7-B8-O9 -179°; C7-B8-O9-H16 3°; C7-B8-O10-H17 -180° | 10.61
4: H11-N1-C2-C3 60°; N1-C2-C3-N4 86°; N6-C7-B8-O9 4°; C7-B8-O9-H16 -179°; C7-B8-O10-H17 -179° | 10.64
5: H11-N1-C2-C3 -73°; N1-C2-C3-N4 -120°; N6-C7-B8-O9 179°; C7-B8-O9-H16 179°; C7-B8-O10-H17 179° | 11.93

NCc1nn[nH]c1S(=O)(=O)c1ccnc(Cl)c1F

1: H19-N1-C2-C3 -174°; N1-C2-C3-N4 -113°; N6-C7-S8-O9 -14°; C7-S8-C11-C12 119° | 0.00
2: H19-N1-C2-C3 74°; N1-C2-C3-N4 169°; N6-C7-S8-O9 5°; C7-S8-C11-C12 -125°; hydrogen bond N1-H···O10 2.30 Å | 0.38
3: H19-N1-C2-C3 69°; N1-C2-C3-N4 -93°; N6-C7-S8-O9 -132°; C7-S8-C11-C12 -91° | 1.29
4: H19-N1-C2-C3 64°; N1-C2-C3-N4 51°; N6-C7-S8-O9 -23°; C7-S8-C11-C12 -118° | 1.74
5: H19-N1-C2-C3 64°; N1-C2-C3-N4 81°; N6-C7-S8-O9 -26°; C7-S8-C11-C12 -119° | 1.79

NCc1nnc(C(F)(F)F)s1

1: H12-N1-C2-C3 164°; N1-C2-C3-N4 154°; N5-C6-C7-F8 -83° | 0.00
2: H12-N1-C2-C3 164°; N1-C2-C3-N4 155°; N5-C6-C7-F8 -144° | 0.04
3: H12-N1-C2-C3 -58°; N1-C2-C3-N4 1°; N5-C6-C7-F8 -121° | 1.03

NCc1nnc(/C(F)=N/[C@H]2SC[C@@H]2C(N)=O)[nH]1

1: H18-N1-C2-C3 78°; N1-C2-C3-N4 -153°; N5-C6-C7-F8 3°; C7-N9-C10-S11 51°; C12-C13-C14-N15 -170° | 0.00
2: H18-N1-C2-C3 -79°; N1-C2-C3-N4 152°; N5-C6-C7-F8 5°; C7-N9-C10-S11 51°; C12-C13-C14-N15 -170° | 0.04
3: H18-N1-C2-C3 167°; N1-C2-C3-N4 151°; N5-C6-C7-F8 1°; C7-N9-C10-S11 52°; C12-C13-C14-N15 133° | 0.97
4: H18-N1-C2-C3 76°; N1-C2-C3-N4 -150°; N5-C6-C7-F8 0°; C7-N9-C10-S11 51°; C12-C13-C14-N15 114° | 0.97
5: H18-N1-C2-C3 -163°; N1-C2-C3-N4 -153°; N5-C6-C7-F8 1°; C7-N9-C10-S11 149°; C12-C13-C14-N15 -149° | 1.19